## Reaction thermochemistry (computed, gas phase, 298.15 K, machine-learned potential, ±0.7 kcal/mol)

reaction	type	reaction enthalpy (kcal/mol)	Gibbs energy of reaction (kcal/mol)
COC(=O)C1C(=O)NC1C1CCC1 + O = CO + O=C(O)C1C(=O)NC1C1CCC1	hydrolysis of the C(=O)-O bond	5.4	4.0
COC(=O)C1C(=O)NC1C1CCC1 + [H][H] = CCCCC1NC(=O)C1C(=O)OC	opening of the four-membered ring with hydrogen	-33.3	-26.2
COC(=O)C1C(=O)NC1C1CCC1 + [H][H] = CCC(C)C1NC(=O)C1C(=O)OC	opening of the four-membered ring with hydrogen	-35.4	-28.1
COC(=O)C1C(=O)NC1C1CCC1 + ClCl = COC(=O)C1C(=O)NC1C1CCC1Cl + Cl	chlorination of a saturated carbon	-31.9	-31.1
COC(=O)C1C(=O)NC1C1CCC1 + C = CC1C(=O)NC1C1CCC1 + COC=O	exchange of groups with methane	7.6	5.2
COC(=O)C1C(=O)NC1C1CCC1 + ClCl = O=C1NC(C2CCC2)C1C(=O)OCCl + Cl	chlorination of a saturated carbon	-27.4	-26.5
NC1COCCC1C=NO + ClCl = NC1COC(Cl)CC1C=NO + Cl	chlorination of a saturated carbon	-33.7	-33.0
NC1COCCC1C=NO + [H][H] = NC1COCCC1CNO	hydrogenation of the C=N bond	-13.8	-5.2
NC1COCCC1C=NO + ClCl = NC1COCCC1(Cl)C=NO + Cl	chlorination of a saturated carbon	-30.7	-29.7
NC1COCCC1C=NO + C = C=NO + CC1CCOCC1N	exchange of groups with methane	7.3	5.6
CCC1CC(=O)N(SC)C1 + ClCl = CCC1CC(=O)N(SCCl)C1 + Cl	chlorination of a saturated carbon	-28.0	-26.9
CCC1CC(=O)N(SC)C1 + ClCl = CCC1CN(SC)C(=O)C1Cl + Cl	chlorination of a saturated carbon	-27.7	-26.9
CCC1CC(=O)N(SC)C1 + C = CC + CSN1CC(C)CC1=O	exchange of groups with methane	2.7	1.8
N#CN1CCC(C2CC2)CC1 + O = NC(=O)N1CCC(C2CC2)CC1	addition of water to the C≡N bond	-28.2	-16.6
N#CN1CCC(C2CC2)CC1 + ClCl = N#CN1CCC(C2(Cl)CC2)CC1 + Cl	chlorination of a saturated carbon	-29.8	-28.9
N#CN1CCC(C2CC2)CC1 + ClCl = N#CN1CCC(C2CC2)CC1Cl + Cl	chlorination of a saturated carbon	-32.4	-31.7
N#CN1CCC(C2CC2)CC1 + [H][H] = CC(C)C1CCN(C#N)CC1	opening of the three-membered ring with hydrogen	-35.8	-27.8
N#CN1CCC(C2CC2)CC1 + [H][H] = CCCC1CCN(C#N)CC1	opening of the three-membered ring with hydrogen	-33.4	-25.6
FC(F)Nc1ccco1 + O[N+](=O)[O-] = O=[N+]([O-])c1ccc(NC(F)F)o1 + O	nitration of the aromatic ring with nitric acid	-25.1	-23.7
FC(F)Nc1ccco1 + ClCl = FC(F)Nc1occc1Cl + Cl	chlorination of the aromatic ring	-25.7	-25.2
FC(F)Nc1ccco1 + O[N+](=O)[O-] = O=[N+]([O-])c1coc(NC(F)F)c1 + O	nitration of the aromatic ring with nitric acid	-26.6	-25.3
FC(F)Nc1ccco1 + ClCl = FC(F)Nc1cc(Cl)co1 + Cl	chlorination of the aromatic ring	-25.8	-25.5
FC(F)Nc1ccco1 + ClCl = FC(F)(Cl)Nc1ccco1 + Cl	chlorination of a saturated carbon	-27.4	-26.5
CNc1ccnnc1Cl + ClCl = CNc1cc(Cl)nnc1Cl + Cl	chlorination of the aromatic ring	-29.3	-28.7
CNc1ccnnc1Cl + ClCl = CNc1c(Cl)cnnc1Cl + Cl	chlorination of the aromatic ring	-23.4	-22.4
CNc1ccnnc1Cl + O[N+](=O)[O-] = CNc1c([N+](=O)[O-])cnnc1Cl + O	nitration of the aromatic ring with nitric acid	-21.0	-18.7
CNc1ccnnc1Cl + ClCl = ClCNc1ccnnc1Cl + Cl	chlorination of a saturated carbon	-29.8	-28.6
CNc1ccnnc1Cl + O[N+](=O)[O-] = CNc1cc([N+](=O)[O-])nnc1Cl + O	nitration of the aromatic ring with nitric acid	-26.2	-24.7
c1ccc(C2CCCC2c2ccccc2)cc1 + ClCl = Clc1cccc(C2CCCC2c2ccccc2)c1 + Cl	chlorination of the aromatic ring	-29.9	-29.3
c1ccc(C2CCCC2c2ccccc2)cc1 + O[N+](=O)[O-] = O=[N+]([O-])c1ccc(C2CCCC2c2ccccc2)cc1 + O	nitration of the aromatic ring with nitric acid	-31.4	-29.6
c1ccc(C2CCCC2c2ccccc2)cc1 + O[N+](=O)[O-] = O=[N+]([O-])c1cccc(C2CCCC2c2ccccc2)c1 + O	nitration of the aromatic ring with nitric acid	-31.5	-29.7
c1ccc(C2CCCC2c2ccccc2)cc1 + ClCl = ClC1(c2ccccc2)CCCC1c1ccccc1 + Cl	chlorination of a saturated carbon	-30.4	-28.9
c1ccc(C2CCCC2c2ccccc2)cc1 + ClCl = Clc1ccccc1C1CCCC1c1ccccc1 + Cl	chlorination of the aromatic ring	-29.3	-28.5
c1ccc(C2CCCC2c2ccccc2)cc1 + ClCl = ClC1CCC(c2ccccc2)C1c1ccccc1 + Cl	chlorination of a saturated carbon	-31.3	-30.1